**Effects of one substituent, computed (isolated molecules, 298.15 K, from a machine-learned potential, ±0.03 eV)**

Bond dissociation enthalpy

substituent,molecule,product,bond dissociation enthalpy (eV)
tert-butyl,COC(=O)c1ccncc1C(C)(C)C,COC(=O)c1[c]cncc1C(C)(C)C + [H],4.908
isopropyl,COC(=O)c1ccncc1C(C)C,COC(=O)c1[c]cncc1C(C)C + [H],4.923
amino,COC(=O)c1ccncc1N,COC(=O)c1[c]cncc1N + [H],4.925
ethyl,CCc1cnccc1C(=O)OC,CCc1cnc[c]c1C(=O)OC + [H],4.927
methyl,COC(=O)c1ccncc1C,COC(=O)c1[c]cncc1C + [H],4.930
carbamoyl,COC(=O)c1ccncc1C(N)=O,COC(=O)c1[c]cncc1C(N)=O + [H],4.932
bromo,COC(=O)c1ccncc1Br,COC(=O)c1[c]cncc1Br + [H],4.935
methylsulfonyl,COC(=O)c1ccncc1S(C)(=O)=O,COC(=O)c1[c]cncc1S(C)(=O)=O + [H],4.960
acetyl,COC(=O)c1ccncc1C(C)=O,COC(=O)c1[c]cncc1C(C)=O + [H],4.961
phenyl,COC(=O)c1ccncc1-c1ccccc1,COC(=O)c1[c]cncc1-c1ccccc1 + [H],4.964
methoxycarbonyl,COC(=O)c1ccncc1C(=O)OC,COC(=O)c1[c]cncc1C(=O)OC + [H],4.968
carboxy,COC(=O)c1ccncc1C(=O)O,COC(=O)c1[c]cncc1C(=O)O + [H],4.971

substituent,molecule,product,bond dissociation enthalpy (eV)
methyl,CCC(=O)OC(C)=O,CC[C]=O + CC([O])=O,3.874
dimethylamino,CC(=O)OC(=O)CN(C)C,CC([O])=O + CN(C)C[C]=O,3.882
cyclopropyl,CC(=O)OC(=O)CC1CC1,CC([O])=O + O=[C]CC1CC1,3.884
allyl,C=CCCC(=O)OC(C)=O,C=CCC[C]=O + CC([O])=O,3.887
chloromethyl,CC(=O)OC(=O)CCCl,CC([O])=O + O=[C]CCCl,3.888
methylthio,CSCC(=O)OC(C)=O,CSC[C]=O + CC([O])=O,3.895
benzyl,CC(=O)OC(=O)CCc1ccccc1,CC([O])=O + O=[C]CCc1ccccc1,3.901
4-(trifluoromethyl)phenyl,CC(=O)OC(=O)Cc1ccc(C(F)(F)F)cc1,CC([O])=O + O=[C]Cc1ccc(C(F)(F)F)cc1,3.922
acetamido,CC(=O)NCC(=O)OC(C)=O,CC(=O)NC[C]=O + CC([O])=O,3.923
carboxymethyl,CC(=O)OC(=O)CCC(=O)O,CC([O])=O + O=[C]CCC(=O)O,3.950
methylsulfonyl,CC(=O)OC(=O)CS(C)(=O)=O,CC([O])=O + CS(=O)(=O)C[C]=O,3.961
2-hydroxyethyl,CC(=O)OC(=O)CCCO,CC([O])=O + O=[C]CCCO,3.977

Deprotonation enthalpy

substituent,molecule,product,deprotonation enthalpy (eV)
nitro,O=[N+]([O-])CS(=O)(=O)NCc1ccccc1,O=[N+]([O-])CS(=O)(=O)[N-]Cc1ccccc1,14.386
formyl,O=CCS(=O)(=O)NCc1ccccc1,O=CCS(=O)(=O)[N-]Cc1ccccc1,14.590
methylthio,CSCS(=O)(=O)NCc1ccccc1,CSCS(=O)(=O)[N-]Cc1ccccc1,14.745
mercapto,O=S(=O)(CS)NCc1ccccc1,O=S(=O)(CS)[N-]Cc1ccccc1,14.768
phenyl,O=S(=O)(Cc1ccccc1)NCc1ccccc1,O=S(=O)(Cc1ccccc1)[N-]Cc1ccccc1,14.805
methoxycarbonyl,COC(=O)CS(=O)(=O)NCc1ccccc1,COC(=O)CS(=O)(=O)[N-]Cc1ccccc1,14.810
aminomethyl,NCCS(=O)(=O)NCc1ccccc1,NCCS(=O)(=O)[N-]Cc1ccccc1,14.829
dimethylamino,CN(C)CS(=O)(=O)NCc1ccccc1,CN(C)CS(=O)(=O)[N-]Cc1ccccc1,14.855
vinyl,C=CCS(=O)(=O)NCc1ccccc1,C=CCS(=O)(=O)[N-]Cc1ccccc1,14.873
methoxy,COCS(=O)(=O)NCc1ccccc1,COCS(=O)(=O)[N-]Cc1ccccc1,14.877
isopropyl,CC(C)CS(=O)(=O)NCc1ccccc1,CC(C)CS(=O)(=O)[N-]Cc1ccccc1,14.890
methyl,CCS(=O)(=O)NCc1ccccc1,CCS(=O)(=O)[N-]Cc1ccccc1,14.955